Computed geometry and vibrations (gas phase, Å, at the energy minimum):

CP(C)/C=C/C=N\C(C)(C)C, C9H18NP

Harmonic vibrations (cm^-1): 31, 52, 73, 108, 165, 174, 202, 214, 222, 230, 243, 262, 275, 286, 297, 354, 380, 401, 417, 434, 569, 654, 688, 731, 737, 801, 817, 831, 886, 901, 923, 937, 939, 950, 962, 967, 1003, 1057, 1059, 1119, 1232, 1245, 1267, 1273, 1313, 1326, 1329, 1399, 1401, 1418, 1432, 1468, 1468, 1478, 1480, 1482, 1490, 1492, 1506, 1508, 1522, 1615, 1676, 3027, 3032, 3035, 3040, 3043, 3069, 3112, 3112, 3114, 3118, 3119, 3123, 3125, 3127, 3129, 3132, 3135, 3222
Zero-point energy: 663.8 kJ/mol
Entropy at 298.15 K (vibrations below 60 cm^-1 counted as 60): 496.7 J/(mol K)
Rotational constants (GHz): 2.135, 0.375, 0.357

29
CP(C)/C=C/C=N\C(C)(C)C C9H18NP
C -1.1460 3.0003 0.0063
P -2.2426 2.2892 1.2908
C -1.5479 3.0996 2.7883
C -1.5294 0.6448 1.4983
C -0.7479 -0.0121 0.6242
C -0.3429 -1.3975 0.8902
N 0.3936 -2.2086 0.2366
C 1.0505 -1.8724 -1.0378
C 2.0601 -0.7385 -0.8565
C 1.8140 -3.1319 -1.4430
C 0.0299 -1.5600 -2.1326
H -1.3509 4.0681 -0.0626
H -1.3677 2.5582 -0.9641
H -0.0906 2.8529 0.2400
H -0.4612 3.0262 2.8249
H -1.9679 2.6347 3.6792
H -1.8394 4.1491 2.7894
H -1.8481 0.1150 2.3941
H -0.4206 0.4767 -0.2802
H -0.7541 -1.7925 1.8208
H 2.7618 -0.9938 -0.0626
H 2.6247 -0.5976 -1.7785
H 1.5891 0.2077 -0.6000
H 2.5193 -3.4075 -0.6606
H 2.3612 -2.9701 -2.3723
H 1.1219 -3.9614 -1.5809
H -0.5107 -0.6331 -1.9568
H 0.5383 -1.4768 -3.0937
H -0.6971 -2.3687 -2.2009

CP(C)/C=C/C=N\[C@@H]1CO1, C7H12NOP

Harmonic vibrations (cm^-1): 33, 45, 79, 107, 153, 182, 204, 221, 242, 270, 294, 356, 378, 442, 558, 677, 702, 734, 777, 805, 825, 833, 852, 894, 924, 964, 967, 975, 1005, 1078, 1114, 1140, 1154, 1173, 1250, 1290, 1314, 1326, 1331, 1398, 1433, 1467, 1468, 1478, 1482, 1527, 1620, 1688, 3031, 3033, 3097, 3113, 3116, 3123, 3123, 3128, 3130, 3144, 3215, 3226
Zero-point energy: 470.8 kJ/mol
Entropy at 298.15 K (vibrations below 60 cm^-1 counted as 60): 453.8 J/(mol K)
Rotational constants (GHz): 2.487, 0.487, 0.440

22
CP(C)/C=C/C=N\[C@@H]1CO1 C7H12NOP
C 1.4809 -2.9156 -1.3921
P -0.2572 -2.4101 -1.0665
C -0.2607 -2.4201 0.7649
C -0.1045 -0.6453 -1.4099
C -0.4204 0.3643 -0.5804
C -0.3544 1.7450 -1.0563
N -0.6364 2.8330 -0.4480
C -1.0622 2.8401 0.9024
C -0.1506 3.2443 1.9638
O -0.5831 1.8770 1.8500
H 1.5896 -3.9747 -1.1626
H 2.1910 -2.3419 -0.7968
H 1.7055 -2.7774 -2.4490
H -1.2135 -2.0497 1.1394
H 0.5466 -1.8163 1.1803
H -0.1505 -3.4508 1.1002
H 0.2023 -0.3985 -2.4248
H -0.7332 0.1832 0.4364
H -0.0381 1.8559 -2.0928
H -2.1152 3.0773 1.0050
H 0.8872 3.4089 1.7047
H -0.5233 3.7713 2.8319

CP(C)/C=C\C=N\[C@@H]1CO1, C7H12NOP

Harmonic vibrations (cm^-1): 24, 46, 77, 110, 180, 194, 199, 214, 233, 237, 290, 353, 410, 504, 589, 634, 688, 724, 735, 758, 812, 833, 877, 892, 927, 970, 972, 1011, 1026, 1092, 1099, 1130, 1157, 1177, 1237, 1288, 1316, 1328, 1340, 1399, 1408, 1467, 1467, 1477, 1482, 1524, 1626, 1683, 3025, 3027, 3103, 3108, 3111, 3113, 3114, 3130, 3131, 3168, 3168, 3210
Zero-point energy: 470.3 kJ/mol
Entropy at 298.15 K (vibrations below 60 cm^-1 counted as 60): 453.4 J/(mol K)
Rotational constants (GHz): 2.455, 0.451, 0.432

22
CP(C)/C=C\C=N\[C@@H]1CO1 C7H12NOP
C 0.5790 2.0129 2.3738
P -0.6275 1.0809 1.3456
C -1.9070 0.7756 2.6302
C 0.1908 -0.5451 1.4165
C 0.4766 -1.3251 0.3608
C 0.1690 -0.9924 -1.0244
N 0.4966 -1.8104 -1.9504
C 0.1996 -1.4425 -3.2873
C 1.0134 -0.4556 -3.9911
O -0.3269 -0.1494 -3.5761
H 0.8184 1.4864 3.2992
H 0.1574 2.9871 2.6197
H 1.4947 2.1719 1.8068
H -1.4799 0.3376 3.5338
H -2.6674 0.1050 2.2342
H -2.3862 1.7200 2.8870
H 0.4738 -0.9067 2.4033
H 0.9712 -2.2789 0.5030
H -0.3326 -0.0502 -1.2410
H -0.2563 -2.2450 -3.8523
H 1.7868 0.0542 -3.4301
H 1.1565 -0.5303 -5.0611

CP(C)/C=C/C=N/CC#N, C7H11N2P

Harmonic vibrations (cm^-1): 29, 54, 81, 93, 157, 193, 201, 220, 226, 254, 290, 320, 356, 385, 413, 525, 604, 683, 732, 786, 819, 832, 893, 923, 929, 968, 981, 996, 1023, 1062, 1175, 1245, 1258, 1308, 1318, 1332, 1357, 1397, 1468, 1469, 1478, 1481, 1482, 1630, 1691, 2304, 3006, 3013, 3031, 3034, 3088, 3117, 3123, 3125, 3130, 3131, 3186
Zero-point energy: 439.1 kJ/mol
Entropy at 298.15 K (vibrations below 60 cm^-1 counted as 60): 461.6 J/(mol K)
Rotational constants (GHz): 3.184, 0.332, 0.331

21
CP(C)/C=C/C=N/CC#N C7H11N2P
C -2.4021 -1.5174 1.0015
P -0.7495 -2.2196 1.3596
C -0.4909 -1.5976 3.0703
C 0.3243 -1.0656 0.4809
C -0.0203 -0.2404 -0.5214
C 0.9667 0.5733 -1.2104
N 0.6326 1.3659 -2.1525
C 1.7160 2.1127 -2.7668
C 1.4778 3.5558 -2.6422
N 1.3109 4.6943 -2.5386
H -2.6765 -1.7163 -0.0332
H -3.1301 -2.0178 1.6389
H -2.4417 -0.4435 1.1864
H 0.5455 -1.7621 3.3623
H -0.7242 -0.5368 3.1580
H -1.1242 -2.1640 3.7518
H 1.3752 -1.1171 0.7587
H -1.0427 -0.1378 -0.8617
H 2.0074 0.4743 -0.8792
H 2.6966 1.8875 -2.3331
H 1.7493 1.8723 -3.8295

CP(C)/C=C\C=N/CC#N, C7H11N2P

Harmonic vibrations (cm^-1): 14, 41, 55, 124, 151, 184, 203, 208, 223, 246, 282, 339, 349, 450, 494, 586, 678, 687, 724, 726, 748, 833, 892, 906, 927, 971, 986, 987, 1009, 1021, 1094, 1242, 1255, 1317, 1331, 1352, 1370, 1416, 1467, 1467, 1477, 1482, 1500, 1613, 1681, 2294, 3026, 3029, 3046, 3102, 3116, 3116, 3118, 3132, 3134, 3143, 3176
Zero-point energy: 439.9 kJ/mol
Entropy at 298.15 K (vibrations below 60 cm^-1 counted as 60): 459.3 J/(mol K)
Rotational constants (GHz): 2.586, 0.460, 0.427

21
CP(C)/C=C\C=N/CC#N C7H11N2P
C 3.0601 0.0975 0.5630
P 1.4024 -0.1371 1.3228
C 1.3988 1.3191 2.4430
C 0.4159 0.5937 -0.0281
C -0.6181 0.0108 -0.6599
C -1.1112 -1.3273 -0.3307
N -2.0449 -1.9857 -0.9075
C -2.7140 -1.3741 -2.0576
C -3.5715 -0.2476 -1.6714
N -4.2290 0.6491 -1.3549
H 3.1931 1.1098 0.1785
H 3.8224 -0.0971 1.3170
H 3.1957 -0.6149 -0.2488
H 2.1181 1.1481 3.2431
H 1.6646 2.2378 1.9178
H 0.4134 1.4349 2.8907
H 0.6986 1.5955 -0.3465
H -1.1209 0.5636 -1.4435
H -0.6286 -1.8238 0.5056
H -2.0040 -1.0220 -2.8093
H -3.3409 -2.1302 -2.5234

CP(C)/C=C/C=N\Cc1ccccc1, C12H16NP

Harmonic vibrations (cm^-1): 12, 22, 34, 84, 93, 150, 174, 182, 205, 228, 250, 263, 303, 331, 359, 401, 408, 472, 476, 590, 627, 660, 684, 710, 731, 746, 788, 797, 830, 840, 862, 892, 921, 924, 955, 967, 988, 990, 1000, 1006, 1017, 1026, 1050, 1102, 1138, 1172, 1198, 1218, 1240, 1258, 1314, 1318, 1329, 1332, 1348, 1370, 1398, 1467, 1468, 1478, 1482, 1486, 1512, 1532, 1620, 1631, 1652, 1672, 3019, 3026, 3032, 3076, 3096, 3116, 3118, 3123, 3125, 3129, 3163, 3180, 3189, 3196, 3197, 3206
Zero-point energy: 656.6 kJ/mol
Entropy at 298.15 K (vibrations below 60 cm^-1 counted as 60): 511.1 J/(mol K)
Rotational constants (GHz): 0.826, 0.376, 0.307

30
CP(C)/C=C/C=N\Cc1ccccc1 C12H16NP
C 1.4435 -1.7798 -1.4554
P 2.9608 -0.7563 -1.3550
C 2.7521 0.2775 -2.8617
C 2.4729 0.4627 -0.1168
C 1.4964 0.3272 0.7965
C 1.2186 1.3789 1.7726
N 0.2823 1.4210 2.6421
C -0.6218 0.2714 2.7209
C -1.5566 0.1551 1.5385
C -1.9127 -1.0995 1.0474
C -2.7727 -1.2222 -0.0394
C -3.2872 -0.0842 -0.6497
C -2.9392 1.1722 -0.1634
C -2.0805 1.2920 0.9232
H 0.5427 -1.1706 -1.5443
H 1.5268 -2.4317 -2.3246
H 1.3613 -2.4143 -0.5737
H 3.4712 1.0953 -2.8416
H 2.9610 -0.3307 -3.7407
H 1.7451 0.6878 -2.9362
H 3.0806 1.3650 -0.0875
H 0.8685 -0.5531 0.7962
H 1.8819 2.2421 1.7321
H -0.0594 -0.6614 2.8245
H -1.2072 0.3910 3.6325
H -1.5070 -1.9888 1.5142
H -3.0318 -2.2034 -0.4118
H -3.9516 -0.1745 -1.4974
H -3.3362 2.0613 -0.6329
H -1.8018 2.2697 1.2913